Enthalpies of homolysis, computed (gas phase, 298.15 K, some bonds left out, machine-learned potential, ±2 kJ/mol):

**CC(=O)CC(=C=O)CS(C)=O**

bond  radicals formed                  enthalpy of homolysis (kJ/mol)
C-H   [CH2]S(=O)CC(=C=O)CC(C)=O + [H]  426
C-H   [CH2]C(=O)CC(=C=O)CS(C)=O + [H]  407
C-C   CC(=O)C[C]=C=O + [CH2]S(C)=O     387
C-H   CC(=O)CC(=C=O)[CH]S(C)=O + [H]   374
C-C   [CH2]C(C)=O + CS(=O)C[C]=C=O     358
C-C   [CH3] + CS(=O)CC(=C=O)C[C]=O     357
C-H   CC(=O)[CH]C(=C=O)CS(C)=O + [H]   350
C-C   C[C]=O + [CH2]C(=C=O)CS(C)=O     310
C-S   CC(=O)CC(=C=O)C[S]=O + [CH3]     233
C-S   [CH2]C(=C=O)CC(C)=O + C[S]=O     189

**C=CC(CCl)OCC=CC(=O)O**

bond  radicals formed                 enthalpy of homolysis (kJ/mol)
C-H   C=CC(CCl)OCC=[C]C(=O)O + [H]    477
C-H   [CH]=CC(CCl)OCC=CC(=O)O + [H]   467
C-H   C=CC(CCl)OC[C]=CC(=O)O + [H]    465
C-H   C=[C]C(CCl)OCC=CC(=O)O + [H]    460
O-H   C=CC(CCl)OCC=CC([O])=O + [H]    458
C-O   C=CC(CCl)OCC=C[C]=O + [OH]      456
C-C   [CH]=CCOC(C=C)CCl + O=[C]O      442
C-C   [CH2]OC(C=C)CCl + [CH]=CC(=O)O  419
C-H   C=CC([CH]Cl)OCC=CC(=O)O + [H]   413
C-C   [CH]=C + O=C(O)C=CCO[CH]CCl     394
C-Cl  [CH2]C(C=C)OCC=CC(=O)O + [Cl]   354
C-H   C=C[C](CCl)OCC=CC(=O)O + [H]    345
C-H   C=CC(CCl)O[CH]C=CC(=O)O + [H]   327
C-O   C=C[CH]CCl + [O]CC=CC(=O)O      305
C-C   C=C[CH]OCC=CC(=O)O + [CH2]Cl    301
C-O   C=CC([O])CCl + [CH2]C=CC(=O)O   297

**CC(C)(C)C(CC(F)F)=NO**

bond  radicals formed                 enthalpy of homolysis (kJ/mol)
C-F   CC(C)(C)C(C[CH]F)=NO + [F]      508
C-H   CC(C)(C)C(C[C](F)F)=NO + [H]    430
C-H   [CH2]C(C)(C)C(CC(F)F)=NO + [H]  427
C-C   CC(C)(C)[C]=NO + [CH2]C(F)F     405
C-C   C[C](C)C + ON=[C]CC(F)F         393
C-H   CC(C)(C)C([CH]C(F)F)=NO + [H]   388
O-H   CC(C)(C)C(CC(F)F)=N[O] + [H]    355
C-C   [CH2]C(=NO)C(C)(C)C + F[CH]F    351
C-C   [CH3] + C[C](C)C(CC(F)F)=NO     310
N-O   CC(C)(C)C(=[N])CC(F)F + [OH]    261

**NCC=C(O)CCC(=O)O**

bond  radicals formed              enthalpy of homolysis (kJ/mol)
C-H   NC[C]=C(O)CCC(=O)O + [H]     477
C-O   NCC=[C]CCC(=O)O + [OH]       474
O-H   NCC=C(O)CCC([O])=O + [H]     458
C-O   NCC=C(O)CC[C]=O + [OH]       457
C-C   NCC=[C]O + [CH2]CC(=O)O      432
N-H   [NH]CC=C(O)CCC(=O)O + [H]    420
C-C   [CH2]N + [CH]=C(O)CCC(=O)O   418
C-H   NCC=C(O)C[CH]C(=O)O + [H]    395
C-C   [CH2]CC(O)=CCN + O=[C]O      393
C-H   NCC=C(O)[CH]CC(=O)O + [H]    373
O-H   NCC=C([O])CCC(=O)O + [H]     356
C-H   N[CH]C=C(O)CCC(=O)O + [H]    344
C-C   [CH2]C(O)=CCN + [CH2]C(=O)O  310
C-N   [NH2] + [CH2]C=C(O)CCC(=O)O  303

**CC(C)(C)CCc1cccc(C=O)c1**

bond  radicals formed                     enthalpy of homolysis (kJ/mol)
C-H   CC(C)(C)CCc1cc[c]c(C=O)c1 + [H]     475
C-H   CC(C)(C)CCc1[c]c(C=O)ccc1 + [H]     474
C-H   CC(C)(C)CCc1c[c]cc(C=O)c1 + [H]     472
C-H   CC(C)(C)CCc1[c]ccc(C=O)c1 + [H]     471
C-C   [CH2]CC(C)(C)C + O=Cc1c[c]ccc1      430
C-H   [CH2]C(C)(C)CCc1cccc(C=O)c1 + [H]   427
C-H   CC(C)(C)[CH]Cc1cccc(C=O)c1 + [H]    418
C-C   CC(C)(C)CCc1c[c]ccc1 + [CH]=O       415
C-H   CC(C)(C)CCc1cccc([C]=O)c1 + [H]     380
C-H   CC(C)(C)C[CH]c1cccc(C=O)c1 + [H]    364
C-C   C[C](C)C + [CH2]Cc1cccc(C=O)c1      363
C-C   [CH3] + C[C](C)CCc1cccc(C=O)c1      361
C-C   [CH2]C(C)(C)C + [CH2]c1cccc(C=O)c1  325

**CS(=O)(=O)N1CCC(Br)CC1**

bond  radicals formed                   enthalpy of homolysis (kJ/mol)
C-H   [CH2]S(=O)(=O)N1CCC(Br)CC1 + [H]  433
C-H   CS(=O)(=O)N1CC[C](Br)CC1 + [H]    411
C-H   CS(=O)(=O)N1[CH]CC(Br)CC1 + [H]   405
C-S   [CH3] + O=[S](=O)N1CCC(Br)CC1     309
N-S   C[S](=O)=O + BrC1CC[N]CC1         305
C-Br  CS(=O)(=O)N1CC[CH]CC1 + [Br]      301

**NCCNC(=O)C(CCl)c1ccccc1**

bond  radicals formed                     enthalpy of homolysis (kJ/mol)
C-H   NCCNC(=O)C(CCl)c1cc[c]cc1 + [H]     472
C-H   NCCNC(=O)C(CCl)c1c[c]ccc1 + [H]     471
C-H   NCCNC(=O)C(CCl)c1[c]cccc1 + [H]     471
N-H   NCC[N]C(=O)C(CCl)c1ccccc1 + [H]     458
C-N   [CH2]CN + [NH]C(=O)C(CCl)c1ccccc1   419
C-N   [NH]CCN + O=[C]C(CCl)c1ccccc1       418
N-H   [NH]CCNC(=O)C(CCl)c1ccccc1 + [H]    418
C-H   NCCNC(=O)C([CH]Cl)c1ccccc1 + [H]    413
C-C   NCCNC(=O)[CH]CCl + [c]1ccccc1       409
C-H   N[CH]CNC(=O)C(CCl)c1ccccc1 + [H]    393
C-H   NC[CH]NC(=O)C(CCl)c1ccccc1 + [H]    387
C-H   NCCNC(=O)[C](CCl)c1ccccc1 + [H]     372
C-N   [NH2] + [CH2]CNC(=O)C(CCl)c1ccccc1  369
C-Cl  [CH2]C(C(=O)NCCN)c1ccccc1 + [Cl]    360
C-C   [CH2]N + [CH2]NC(=O)C(CCl)c1ccccc1  328
C-C   NCCN[C]=O + ClC[CH]c1ccccc1         317
C-C   NCCNC(=O)[CH]c1ccccc1 + [CH2]Cl     310

**COCC1C=COC1**

bond  radicals formed        enthalpy of homolysis (kJ/mol)
C-H   COCC1[C]=COC1 + [H]    496
C-H   COCC1C=[C]OC1 + [H]    485
C-H   [CH2]OCC1C=COC1 + [H]  401
C-H   CO[CH]C1C=COC1 + [H]   400
C-H   COCC1[CH]OC=C1 + [H]   394
C-O   C[O] + [CH2]C1C=COC1   362
C-O   [CH3] + [O]CC1C=COC1   355
C-H   COC[C]1C=COC1 + [H]    344
C-C   [CH2]OC + [CH]1C=COC1  290